Proton affinities of CC(=O)Oc1cccc2ccc(C(C)C)cc12, computed (isolated molecules, 298.15 K, machine-learned potential, ±3 kJ/mol)

ion formed	atom	proton affinity (kJ/mol)
CC(=[OH+])Oc1cccc2ccc(C(C)C)cc12	O	855.5
CC(=O)[OH+]c1cccc2ccc(C(C)C)cc12	O	779.5